**Bond lengths and angles of CC(=O)[C@@H]1C=CCC[C@H]1[N+](=O)[O-], calculated (isolated molecules, atoms numbered as in the SMILES, hydrogens last)**

bond: length (Å)
C1-C2: 1.501
C2=O3: 1.209
C2-C4: 1.529
C4-C5: 1.511
C5=C6: 1.334
C6-C7: 1.500
C7-C8: 1.525
C8-C9: 1.519
C9-N10: 1.509
N10=O11: 1.223
N10-O12: 1.219
C9-C4: 1.512

angle: value (degrees)
C1-C2-O3: 122.8
C1-C2-C4: 116.2
O3-C2-C4: 121.0
C2-C4-C5: 109.2
C2-C4-C9: 110.9
C5-C4-C9: 109.8
C4-C5-C6: 123.5
C5-C6-C7: 123.4
C6-C7-C8: 111.7
C7-C8-C9: 108.8
C8-C9-N10: 109.5
C8-C9-C4: 112.0
N10-C9-C4: 110.6
C9-N10-O11: 118.8